Bond dissociation enthalpy by substituent (computed, gas phase, 298.15 K, ±2 kJ/mol)

substituent: molecule; product; bond dissociation enthalpy (kJ/mol)
aminomethyl: NCc1cccc(NC(=O)CCl)c1; NCc1cccc([N]C(=O)CCl)c1 + [H]; 411
methyl: Cc1cccc(NC(=O)CCl)c1; Cc1cccc([N]C(=O)CCl)c1 + [H]; 411
dimethylamino: CN(C)c1cccc(NC(=O)CCl)c1; CN(C)c1cccc([N]C(=O)CCl)c1 + [H]; 411
isopropyl: CC(C)c1cccc(NC(=O)CCl)c1; CC(C)c1cccc([N]C(=O)CCl)c1 + [H]; 411
hydroxymethyl: O=C(CCl)Nc1cccc(CO)c1; O=C(CCl)[N]c1cccc(CO)c1 + [H]; 412
phenyl: O=C(CCl)Nc1cccc(-c2ccccc2)c1; O=C(CCl)[N]c1cccc(-c2ccccc2)c1 + [H]; 412
benzyl: O=C(CCl)Nc1cccc(Cc2ccccc2)c1; O=C(CCl)[N]c1cccc(Cc2ccccc2)c1 + [H]; 413
amino: Nc1cccc(NC(=O)CCl)c1; Nc1cccc([N]C(=O)CCl)c1 + [H]; 413
acetoxy: CC(=O)Oc1cccc(NC(=O)CCl)c1; CC(=O)Oc1cccc([N]C(=O)CCl)c1 + [H]; 414
vinyl: C=Cc1cccc(NC(=O)CCl)c1; C=Cc1cccc([N]C(=O)CCl)c1 + [H]; 414
acetamido: CC(=O)Nc1cccc(NC(=O)CCl)c1; CC(=O)Nc1cccc([N]C(=O)CCl)c1 + [H]; 414
bromo: O=C(CCl)Nc1cccc(Br)c1; O=C(CCl)[N]c1cccc(Br)c1 + [H]; 415
fluoro: O=C(CCl)Nc1cccc(F)c1; O=C(CCl)[N]c1cccc(F)c1 + [H]; 416
mercapto: O=C(CCl)Nc1cccc(S)c1; O=C(CCl)[N]c1cccc(S)c1 + [H]; 416
methoxycarbonyl: COC(=O)c1cccc(NC(=O)CCl)c1; COC(=O)c1cccc([N]C(=O)CCl)c1 + [H]; 416
trifluoromethyl: O=C(CCl)Nc1cccc(C(F)(F)F)c1; O=C(CCl)[N]c1cccc(C(F)(F)F)c1 + [H]; 417
carboxy: O=C(CCl)Nc1cccc(C(=O)O)c1; O=C(CCl)[N]c1cccc(C(=O)O)c1 + [H]; 418
methylsulfonyl: CS(=O)(=O)c1cccc(NC(=O)CCl)c1; CS(=O)(=O)c1cccc([N]C(=O)CCl)c1 + [H]; 419
nitro: O=C(CCl)Nc1cccc([N+](=O)[O-])c1; O=C(CCl)[N]c1cccc([N+](=O)[O-])c1 + [H]; 422
carbamoyl: NC(=O)c1cccc(NC(=O)CCl)c1; NC(=O)c1cccc([N]C(=O)CCl)c1 + [H]; 424

methyl: CCC(COC)OC(C)=O; CCC(COC)O[C]=O + [CH3]; 391
H: COCC(C)OC(C)=O; COCC(C)O[C]=O + [CH3]; 392
trimethylsilyl: COCC(C[Si](C)(C)C)OC(C)=O; COCC(C[Si](C)(C)C)O[C]=O + [CH3]; 394
4-chlorophenyl: COCC(Cc1ccc(Cl)cc1)OC(C)=O; COCC(Cc1ccc(Cl)cc1)O[C]=O + [CH3]; 395
4-pyridyl: COCC(Cc1ccncc1)OC(C)=O; COCC(Cc1ccncc1)O[C]=O + [CH3]; 396
phenoxy: COCC(COc1ccccc1)OC(C)=O; COCC(COc1ccccc1)O[C]=O + [CH3]; 396
bromo: COCC(CBr)OC(C)=O; COCC(CBr)O[C]=O + [CH3]; 398
trifluoromethoxy: COCC(COC(F)(F)F)OC(C)=O; COCC(COC(F)(F)F)O[C]=O + [CH3]; 399

2-thienyl: CCC(Br)Cc1cccs1; CC[CH]Br + [CH2]c1cccs1; 313
4-methylphenyl: CCC(Br)Cc1ccc(C)cc1; CC[CH]Br + [CH2]c1ccc(C)cc1; 324
phenyl: CCC(Br)Cc1ccccc1; CC[CH]Br + [CH2]c1ccccc1; 325
propynyl: CC#CCC(Br)CC; [CH2]C#CC + CC[CH]Br; 327
cyano: CCC(Br)CC#N; CC[CH]Br + [CH2]C#N; 342
formyl: CCC(Br)CC=O; CC[CH]Br + [CH2]C=O; 343
cyclopropyl: CCC(Br)CC1CC1; CC[CH]Br + [CH2]C1CC1; 364
ethyl: CCCC(Br)CC; [CH2]CC + CC[CH]Br; 374
H: CCC(C)Br; CC[CH]Br + [CH3]; 376
hydroxymethyl: CCC(Br)CCO; CC[CH]Br + [CH2]CO; 377